# Acidities (computed, isolated molecules, 298.15 K, from a machine-learned potential, ±0.4 kcal/mol)

## C=CCCOO

ion formed  atom  deprotonation enthalpy (kcal/mol)
C=CCCO[O-]  O     367.2

## C=CCOO

ion formed  atom  deprotonation enthalpy (kcal/mol)
C=CCO[O-]   O     368.4

## CC(=O)COO

ion formed      atom  deprotonation enthalpy (kcal/mol)
[CH2-]C(=O)COO  C     351.3
CC(=O)CO[O-]    O     359.0

## CC(=O)NCOO

ion formed       atom  deprotonation enthalpy (kcal/mol)
CC(=O)[N-]COO    N     346.1
CC(=O)NCO[O-]    O     356.6
[CH2-]C(=O)NCOO  C     360.6

## CC(=O)OCOO

ion formed       atom  deprotonation enthalpy (kcal/mol)
[CH2-]C(=O)OCOO  C     355.5
CC(=O)OCO[O-]    O     359.8

## CC(C)(C)COO

ion formed      atom  deprotonation enthalpy (kcal/mol)
CC(C)(C)CO[O-]  O     368.2

## CCCOO

ion formed  atom  deprotonation enthalpy (kcal/mol)
CCCO[O-]    O     370.0

## CCOO

ion formed  atom  deprotonation enthalpy (kcal/mol)
CCO[O-]     O     371.4

## COCCOO

ion formed  atom  deprotonation enthalpy (kcal/mol)
COCCO[O-]   O     366.4

## COCOO

ion formed  atom  deprotonation enthalpy (kcal/mol)
COCO[O-]    O     366.4

## COO (methyl hydroperoxide)

ion formed  atom  deprotonation enthalpy (kcal/mol)
CO[O-]      O     372.2

## CS(=O)COO

ion formed      atom  deprotonation enthalpy (kcal/mol)
CS(=O)CO[O-]    O     353.9
[CH2-]S(=O)COO  C     360.0